Relaxed molecules: calculated positions (Å); atoms in the order of the SMILES, hydrogens last

C=C(C)c1cccc(CCN)c1:

atom x y z
C1 1.638 -1.799 2.861
C2 1.543 -1.231 1.653
C3 2.746 -1.106 0.761
C4 0.259 -0.687 1.153
C5 -0.962 -1.248 1.543
C6 -2.160 -0.717 1.084
C7 -2.161 0.376 0.225
C8 -0.958 0.948 -0.189
C9 -0.954 2.093 -1.165
C10 -1.073 1.610 -2.607
N11 0.094 0.807 -2.969
C12 0.238 0.401 0.275
H13 2.578 -2.205 3.209
H14 0.794 -1.851 3.533
H15 3.058 -0.065 0.661
H16 3.583 -1.666 1.173
H17 2.533 -1.476 -0.242
H18 -0.969 -2.113 2.190
H19 -3.097 -1.162 1.390
H20 -3.098 0.786 -0.130
H21 -0.030 2.663 -1.065
H22 -1.790 2.761 -0.948
H23 -2.022 1.073 -2.722
H24 -1.104 2.475 -3.270
H25 0.109 -0.042 -2.417
H26 0.038 0.524 -3.937
H27 1.168 0.849 -0.050

Bonds of each atom but hydrogen, with their lengths:
C1: C2 1.338, H13 1.081, H14 1.080
C2: C1 1.338, C3 1.503, C4 1.481
C3: C2 1.503, H15 1.091, H16 1.088, H17 1.090
C4: C2 1.481, C5 1.399, C12 1.398
C5: C4 1.399, C6 1.388, H18 1.080
C6: C5 1.388, C7 1.390, H19 1.081
C7: C6 1.390, C8 1.395, H20 1.083
C8: C7 1.395, C9 1.505, C12 1.395
C9: C8 1.505, C10 1.525, H21 1.090, H22 1.092
C10: C9 1.525, N11 1.462, H23 1.096, H24 1.090
N11: C10 1.462, H25 1.013, H26 1.010
C12: C4 1.398, C8 1.395, H27 1.082

Double bond: C1=C2
Aromatic bonds: C4:C5, C4:C12, C5:C6, C6:C7, C7:C8, C8:C12

N#Cc1ccc([C@H](Br)CCc2ccccc2)cc1:

atom x y z
N1 5.945 -1.656 0.296
C2 4.787 -1.636 0.295
C3 3.353 -1.610 0.291
C4 2.645 -2.371 -0.645
C5 1.261 -2.342 -0.647
C6 0.565 -1.555 0.274
C7 -0.932 -1.484 0.259
Br8 -1.665 -3.206 0.864
C9 -1.542 -1.145 -1.092
C10 -1.068 0.216 -1.615
C11 -1.357 1.347 -0.663
C12 -0.320 2.051 -0.053
C13 -0.586 3.077 0.850
C14 -1.900 3.411 1.156
C15 -2.944 2.718 0.549
C16 -2.673 1.696 -0.352
C17 1.280 -0.807 1.205
C18 2.668 -0.829 1.220
H19 3.185 -2.979 -1.356
H20 0.717 -2.944 -1.361
H21 -1.270 -0.778 1.012
H22 -2.627 -1.147 -0.984
H23 -1.293 -1.923 -1.814
H24 0.004 0.178 -1.814
H25 -1.562 0.401 -2.570
H26 0.705 1.794 -0.289
H27 0.231 3.614 1.310
H28 -2.110 4.207 1.856
H29 -3.969 2.978 0.775
H30 -3.492 1.167 -0.823
H31 0.746 -0.196 1.921
H32 3.222 -0.248 1.943

Bonds of each atom but hydrogen, with their lengths:
N1: C2 1.158
C2: N1 1.158, C3 1.434
C3: C2 1.434, C4 1.399, C18 1.394
C4: C3 1.399, C5 1.384, H19 1.080
C5: C4 1.384, C6 1.397, H20 1.081
C6: C5 1.397, C7 1.499, C17 1.392
C7: C6 1.499, Br8 1.967, C9 1.521, H21 1.086
Br8: C7 1.967
C9: C7 1.521, C10 1.533, H22 1.090, H23 1.090
C10: C9 1.533, C11 1.506, H24 1.091, H25 1.091
C11: C10 1.506, C12 1.394, C16 1.397
C12: C11 1.394, C13 1.392, H26 1.083
C13: C12 1.392, C14 1.390, H27 1.080
C14: C13 1.390, C15 1.392, H28 1.081
C15: C14 1.392, C16 1.389, H29 1.081
C16: C11 1.397, C15 1.389, H30 1.083
C17: C6 1.392, C18 1.388, H31 1.082
C18: C3 1.394, C17 1.388, H32 1.080

Triple bond: N1#C2
Aromatic bonds: C3:C4, C3:C18, C4:C5, C5:C6, C6:C17, C11:C12, C11:C16, C12:C13, C13:C14, C14:C15, C15:C16, C17:C18

C7 [C@H]: H21, Br8, C9 anticlockwise seen from C6